## Calculated proton affinities of C=CNNC1CC1 (gas phase, 298.15 K, ±0.4 kcal/mol)

ion formed: atom, proton affinity (kcal/mol)
- C=CN[NH2+]C1CC1: N, 217.1
- C=C[NH2+]NC1CC1: N, 215.4